**Enthalpies of isomers (computed, gas phase, 298.15 K, machine-learned potential, ±0.9 kJ/mol)**

C8H8ClN:

isomer: ΔH relative to the lowest isomer listed (kJ/mol)
C/C(Cl)=C\c1ccncc1: 2
C/C(Cl)=C/c1ccncc1: 0

C11H20OS:

CS[C@H]1CCC(=O)[C@H](C(C)(C)C)C1: 0
CS[C@H]1CCC(=O)[C@@H](C(C)(C)C)C1: 1